**Conformers of C=CCOC(=N)CC(F)(F)F, calculated (isolated molecules, atoms numbered as in the SMILES, hydrogens last, from a machine-learned potential, ±0.1 kcal/mol)**

{"conformer": "1", "shape": "C1-C2-C3-O4 -125°; C2-C3-O4-C5 -175°; C3-O4-C5-N6 -3°; O4-C5-C7-C8 -101°; C5-C7-C8-F9 176°", "energy_above_the_lowest_kcal_per_mol": 0.00}
{"conformer": "2", "shape": "C1-C2-C3-O4 124°; C2-C3-O4-C5 178°; C3-O4-C5-N6 -1°; O4-C5-C7-C8 -107°; C5-C7-C8-F9 176°", "energy_above_the_lowest_kcal_per_mol": 0.08}
{"conformer": "3", "shape": "C1-C2-C3-O4 2°; C2-C3-O4-C5 -180°; C3-O4-C5-N6 -1°; O4-C5-C7-C8 -100°; C5-C7-C8-F9 176°", "energy_above_the_lowest_kcal_per_mol": 0.11}
{"conformer": "4", "shape": "C1-C2-C3-O4 -3°; C2-C3-O4-C5 176°; C3-O4-C5-N6 2°; O4-C5-C7-C8 91°; C5-C7-C8-F9 -58°", "energy_above_the_lowest_kcal_per_mol": 0.15}